## Isomers (calculated, gas phase, 298.15 K)

### C7H10O4 (±0.5 kcal/mol)

isomer: ΔH relative to the lowest isomer listed (kcal/mol)
COC(=O)/C=C/[C@@H](O)[C@@H]1CO1: 55.9
CO/C=C/[C@@H](C=O)OC(C)=O: 41.5
CC(=O)C[C@@H]1O[C@@H]1OC(C)=O: 35.0
CC(=O)/C=C/[C@@H](O)CC(=O)O: 14.8
CC(C)C(=O)C(=O)CC(=O)O: 7.9
CC(=O)/C=C(\O)CCC(=O)O: 0.0

### C17H26N2O (±0.3 kcal/mol)

c1cnnc(OC[C@@]23CCCCCC[C@H]2CCCC3)c1: 0.3
c1cnnc(OC[C@@]23CCCCCC[C@@H]2CCCC3)c1: 0.0

### C8H18N2O (±0.2 kcal/mol)

C[C@@H]1[C@@H]([C@H](N)O)CCCN1C: 3.5
C[C@@H]1[C@H]([C@H](N)O)CCCN1C: 2.0
C[C@@H]1[C@@H]([C@@H](N)O)CCCN1C: 1.5
C[C@@H]1[C@H]([C@@H](N)O)CCCN1C: 0.0

### C8H8N2O3 (±0.6 kcal/mol)

CC(=O)c1ccc(N[N+](=O)[O-])cc1: 84.6
CC(=O)c1cc(N)ccc1[N+](=O)[O-]: 71.0
CC(=O)Nc1cccc([N+](=O)[O-])c1: 60.4
CC(=O)Nc1ccccc1[N+](=O)[O-]: 60.3
CC(=O)Nc1ccc([N+](=O)[O-])cc1: 59.8
CC(=O)Oc1ccnc([C@@H]2CO2)n1: 36.1
O=C(O)Cc1ccnc([C@@H]2CO2)n1: 28.4
O=C(O)Cc1nccc([C@@H]2CO2)n1: 27.6
CC(=O)Oc1ccnc(C(C)=O)n1: 10.4
CC(=O)Oc1nccc(C(C)=O)n1: 6.3
CC(=O)Cc1ccnc(C(=O)O)n1: 3.2
CC(=O)Cc1nccc(C(=O)O)n1: 0.0

### C7H17N (±0.4 kcal/mol)

CC(C)CCN(C)C: 10.9
CCNCC(C)(C)C: 2.7
C[C@@H](CN)C(C)(C)C: 0.0

### C12H22N2O3SSi (±0.3 kcal/mol)

CO[C@@H]1CCN[C@@H]1S(=O)(=O)c1c[nH]cc1[Si](C)(C)C: 2.8
CO[C@@H]1CCN[C@H]1S(=O)(=O)c1c[nH]cc1[Si](C)(C)C: 0.0

### C16H22N2O3S (±0.3 kcal/mol)

O=C(C[C@@H]1CSCO[C@H]1/N=N/c1ccoc1)C1CCCCC1: 2.3
O=C(C[C@@H]1CSCO[C@@H]1/N=N/c1ccoc1)C1CCCCC1: 0.0

### C16H27N5O2S (±0.3 kcal/mol)

CC(C)ONc1nnc(NC(=O)[C@@H]2C[C@H]3CCCNCC[C@H]3C2)s1: 1.4
CC(C)ONc1nnc(NC(=O)[C@H]2C[C@H]3CCCNCC[C@H]3C2)s1: 1.2
CC(C)ONc1nnc(NC(=O)[C@@H]2C[C@H]3CCCNCC[C@@H]3C2)s1: 0.6
CC(C)ONc1nnc(NC(=O)[C@@H]2C[C@@H]3CCCNCC[C@H]3C2)s1: 0.0